Conformers (calculated, isolated molecules, atoms numbered as in the SMILES, hydrogens last, machine-learned potential, ±0.1 kcal/mol)

**C=CC[C@@H](CO)CCN**

| conformer | shape | relative energy (kcal/mol) |
| --- | --- | --- |
| 1 | C1-C2-C3-C4 120°; C2-C3-C4-C5 169°; C3-C4-C5-O6 69°; C4-C5-O6-H18 -68°; C3-C4-C7-C8 -179° | 0.00 |
| 2 | C1-C2-C3-C4 112°; C2-C3-C4-C5 63°; C3-C4-C5-O6 -172°; C4-C5-O6-H18 -42°; C3-C4-C7-C8 136°; hydrogen bond O6-H···N9 1.98 Å | 0.05 |
| 3 | C1-C2-C3-C4 -121°; C2-C3-C4-C5 48°; C3-C4-C5-O6 55°; C4-C5-O6-H18 -80°; C3-C4-C7-C8 57° | 0.13 |
| 4 | C1-C2-C3-C4 119°; C2-C3-C4-C5 169°; C3-C4-C5-O6 -61°; C4-C5-O6-H18 -179°; C3-C4-C7-C8 168° | 0.48 |
| 5 | C1-C2-C3-C4 120°; C2-C3-C4-C5 169°; C3-C4-C5-O6 68°; C4-C5-O6-H18 -68°; C3-C4-C7-C8 177° | 0.74 |

**N=C(CCCl)OCB(O)O**

| conformer | shape | relative energy (kcal/mol) |
| --- | --- | --- |
| 1 | N1-C2-C3-C4 114°; C2-C3-C4-Cl5 -180°; N1-C2-O6-C7 -9°; C2-O6-C7-B8 75°; O6-C7-B8-O9 -59°; hydrogen bond O9-H···N1 1.87 Å | 0.00 |
| 2 | N1-C2-C3-C4 99°; C2-C3-C4-Cl5 -70°; N1-C2-O6-C7 -4°; C2-O6-C7-B8 -54°; O6-C7-B8-O9 146° | 2.23 |
| 3 | N1-C2-C3-C4 81°; C2-C3-C4-Cl5 64°; N1-C2-O6-C7 -3°; C2-O6-C7-B8 -164°; O6-C7-B8-O9 -170° | 4.69 |
| 4 | N1-C2-C3-C4 131°; C2-C3-C4-Cl5 -63°; N1-C2-O6-C7 -2°; C2-O6-C7-B8 55°; O6-C7-B8-O9 37° | 4.83 |

**NCc1c(Cl)cncc1COc1ccc2ccccc2c1**

| conformer | shape | relative energy (kcal/mol) |
| --- | --- | --- |
| 1 | H22-N1-C2-C3 61°; N1-C2-C3-C4 -81°; C8-C9-C10-O11 117°; C9-C10-O11-C12 177°; C10-O11-C12-C13 -177° | 0.00 |
| 2 | H22-N1-C2-C3 178°; N1-C2-C3-C4 96°; C8-C9-C10-O11 -21°; C9-C10-O11-C12 -75°; C10-O11-C12-C13 179° | 1.01 |
| 3 | H22-N1-C2-C3 54°; N1-C2-C3-C4 82°; C8-C9-C10-O11 -121°; C9-C10-O11-C12 -168°; C10-O11-C12-C13 -22° | 1.70 |
| 4 | H22-N1-C2-C3 179°; N1-C2-C3-C4 117°; C8-C9-C10-O11 25°; C9-C10-O11-C12 -178°; C10-O11-C12-C13 -180° | 2.14 |
| 5 | H22-N1-C2-C3 -178°; N1-C2-C3-C4 -98°; C8-C9-C10-O11 -106°; C9-C10-O11-C12 -176°; C10-O11-C12-C13 -3° | 2.77 |